Computed bond strengths (gas phase, 298.15 K, some bonds left out, ±0.02 eV)

CC(C)(CBr)c1ccccc1

| bond | radicals formed | bond dissociation enthalpy (eV) |
| --- | --- | --- |
| C-C | [CH3] + C[C](CBr)c1ccccc1 | 3.204 |
| C-C | C[C](C)c1ccccc1 + [CH2]Br | 3.296 |
| C-Br | [CH2]C(C)(C)c1ccccc1 + [Br] | 3.112 |
| C-C | C[C](C)CBr + [c]1ccccc1 | 4.055 |
| C-H | [CH2]C(C)(CBr)c1ccccc1 + [H] | 4.424 |
| C-H | CC(C)([CH]Br)c1ccccc1 + [H] | 4.288 |
| C-H | CC(C)(CBr)c1[c]cccc1 + [H] | 4.821 |
| C-H | CC(C)(CBr)c1c[c]ccc1 + [H] | 4.878 |
| C-H | CC(C)(CBr)c1cc[c]cc1 + [H] | 4.903 |

CC(=O)CON=O

| bond | radicals formed | bond dissociation enthalpy (eV) |
| --- | --- | --- |
| C-C | [CH3] + O=[C]CON=O | 3.714 |
| C-C | C[C]=O + [CH2]ON=O | 3.436 |
| C-O | [CH2]C(C)=O + [O]N=O | 2.249 |
| N-O | CC(=O)C[O] + [N]=O | 1.731 |
| C-H | [CH2]C(=O)CON=O + [H] | 4.161 |

CC(=O)ON1CC1Oc1ccccc1

| bond | radicals formed | bond dissociation enthalpy (eV) |
| --- | --- | --- |
| C-C | [CH3] + O=[C]ON1CC1Oc1ccccc1 | 3.996 |
| C-O | C[C]=O + [O]N1CC1Oc1ccccc1 | 3.399 |
| N-O | CC([O])=O + c1ccc(OC2C[N]2)cc1 | 2.312 |
| C-O | CC(=O)ON1[CH]C1 + [O]c1ccccc1 | 3.276 |
| C-H | [CH2]C(=O)ON1CC1Oc1ccccc1 + [H] | 4.279 |
| C-H | CC(=O)ON1[CH]C1Oc1ccccc1 + [H] | 4.576 |
| C-H | CC(=O)ON1C[C]1Oc1ccccc1 + [H] | 4.525 |
| C-H | CC(=O)ON1CC1Oc1[c]cccc1 + [H] | 4.945 |
| C-H | CC(=O)ON1CC1Oc1c[c]ccc1 + [H] | 4.889 |
| C-H | CC(=O)ON1CC1Oc1cc[c]cc1 + [H] | 4.922 |

CC(C)C1CCC(Br)CC1S

| bond | radicals formed | bond dissociation enthalpy (eV) |
| --- | --- | --- |
| C-C | [CH3] + C[CH]C1CCC(Br)CC1S | 3.771 |
| C-C | C[CH]C + SC1[CH]CCC(Br)C1 | 3.681 |
| C-Br | CC(C)C1CC[CH]CC1S + [Br] | 3.119 |
| C-S | CC(C)C1[CH]CC(Br)CC1 + [SH] | 3.184 |
| C-H | [CH2]C(C)C1CCC(Br)CC1S + [H] | 4.388 |
| C-H | C[C](C)C1CCC(Br)CC1S + [H] | 4.148 |
| C-H | CC(C)[C]1CCC(Br)CC1S + [H] | 4.157 |
| C-H | CC(C)C1[CH]CC(Br)CC1S + [H] | 4.268 |
| C-H | CC(C)C1C[CH]C(Br)CC1S + [H] | 4.164 |
| C-H | CC(C)C1CC[C](Br)CC1S + [H] | 4.244 |
| C-H | CC(C)C1CCC(Br)C[C]1S + [H] | 4.004 |
| S-H | CC(C)C1CCC(Br)CC1[S] + [H] | 3.790 |

CSc1ccc(NC(C)=O)c(C(=O)O)c1

| bond | radicals formed | bond dissociation enthalpy (eV) |
| --- | --- | --- |
| C-S | [CH3] + CC(=O)Nc1ccc([S])cc1C(=O)O | 2.836 |
| C-S | C[S] + CC(=O)Nc1cc[c]cc1C(=O)O | 3.748 |
| C-N | CSc1cc[c]c(C(=O)O)c1 + CC([NH])=O | 4.915 |
| C-N | CSc1ccc([NH])c(C(=O)O)c1 + C[C]=O | 3.451 |
| C-C | CSc1ccc(N[C]=O)c(C(=O)O)c1 + [CH3] | 3.858 |
| C-C | CSc1c[c]c(NC(C)=O)cc1 + O=[C]O | 4.767 |
| C-O | CSc1ccc(NC(C)=O)c([C]=O)c1 + [OH] | 4.726 |
| C-H | [CH2]Sc1ccc(NC(C)=O)c(C(=O)O)c1 + [H] | 4.048 |
| C-H | CSc1[c]cc(NC(C)=O)c(C(=O)O)c1 + [H] | 4.836 |
| C-H | CSc1c[c]c(NC(C)=O)c(C(=O)O)c1 + [H] | 4.884 |
| N-H | CSc1ccc([N]C(C)=O)c(C(=O)O)c1 + [H] | 4.372 |
| C-H | [CH2]C(=O)Nc1ccc(SC)cc1C(=O)O + [H] | 4.245 |
| O-H | CSc1ccc(NC(C)=O)c(C([O])=O)c1 + [H] | 4.816 |
| C-H | CSc1[c]c(C(=O)O)c(NC(C)=O)cc1 + [H] | 4.863 |

N#Cc1ccc(O)cc1

| bond | radicals formed | bond dissociation enthalpy (eV) |
| --- | --- | --- |
| C-C | [C]#N + Oc1cc[c]cc1 | 5.869 |
| C-O | N#Cc1cc[c]cc1 + [OH] | 4.879 |
| C-H | N#Cc1[c]cc(O)cc1 + [H] | 4.965 |
| C-H | N#Cc1c[c]c(O)cc1 + [H] | 4.943 |
| O-H | N#Cc1ccc([O])cc1 + [H] | 3.877 |

Cc1cccc(NC(=O)C[N+](=O)[O-])c1

| bond | radicals formed | bond dissociation enthalpy (eV) |
| --- | --- | --- |
| C-C | [CH3] + O=C(C[N+](=O)[O-])Nc1c[c]ccc1 | 4.491 |
| C-N | Cc1c[c]ccc1 + [NH]C(=O)C[N+](=O)[O-] | 4.906 |
| C-N | Cc1cccc([NH])c1 + O=[C]C[N+](=O)[O-] | 3.757 |
| C-C | Cc1cccc(N[C]=O)c1 + [CH2][N+](=O)[O-] | 3.684 |
| C-H | [CH2]c1cccc(NC(=O)C[N+](=O)[O-])c1 + [H] | 3.897 |
| C-H | Cc1[c]ccc(NC(=O)C[N+](=O)[O-])c1 + [H] | 4.918 |
| C-H | Cc1c[c]cc(NC(=O)C[N+](=O)[O-])c1 + [H] | 4.890 |
| C-H | Cc1cc[c]c(NC(=O)C[N+](=O)[O-])c1 + [H] | 4.936 |
| N-H | Cc1cccc([N]C(=O)C[N+](=O)[O-])c1 + [H] | 4.229 |
| C-H | Cc1cccc(NC(=O)[CH][N+](=O)[O-])c1 + [H] | 4.127 |
| C-H | Cc1[c]c(NC(=O)C[N+](=O)[O-])ccc1 + [H] | 4.915 |
| C-N | [CH2]C(=O)Nc1cccc(C)c1 + O=[N+][O-] | 2.372 |

C#CCNC(=O)OCC=O

| bond | radicals formed | bond dissociation enthalpy (eV) |
| --- | --- | --- |
| C-C | [C]#C + [CH2]NC(=O)OCC=O | 5.048 |
| C-N | C#C[CH2] + [NH]C(=O)OCC=O | 3.590 |
| C-N | C#CC[NH] + O=[C]OCC=O | 4.473 |
| C-O | C#CCN[C]=O + [O]CC=O | 4.307 |
| C-O | C#CCNC([O])=O + [CH2]C=O | 3.499 |
| C-C | C#CCNC(=O)O[CH2] + [CH]=O | 3.513 |
| C-H | [C]#CCNC(=O)OCC=O + [H] | 5.788 |
| C-H | C#C[CH]NC(=O)OCC=O + [H] | 3.575 |
| N-H | C#CC[N]C(=O)OCC=O + [H] | 4.701 |
| C-H | C#CCNC(=O)O[CH]C=O + [H] | 3.805 |
| C-H | C#CCNC(=O)OC[C]=O + [H] | 3.880 |